# Conformers (computed, isolated molecules, atoms numbered as in the SMILES, hydrogens last, ±0.1 kcal/mol)

## C=C(C)c1cccc(/C=C\[N+](=O)[O-])c1

conformer,shape,energy above the lowest (kcal/mol)
1,C1-C2-C4-C5 25°; C7-C8-C9-C10 150°; C9-C10-N11-O12 -33°,0.00
2,C1-C2-C4-C5 -151°; C7-C8-C9-C10 151°; C9-C10-N11-O12 150°,0.02
3,C1-C2-C4-C5 -151°; C7-C8-C9-C10 36°; C9-C10-N11-O12 -153°,0.37
4,C1-C2-C4-C5 152°; C7-C8-C9-C10 34°; C9-C10-N11-O12 -151°,0.51
5,C1-C2-C4-C5 27°; C7-C8-C9-C10 36°; C9-C10-N11-O12 28°,0.53

## CCOC[C@@](C)(CS(N)(=O)=O)c1cncc(S(N)(=O)=O)n1

conformer,shape,energy above the lowest (kcal/mol)
1,C1-C2-O3-C4 178°; C2-O3-C4-C5 -173°; O3-C4-C5-C6 -62°; C4-C5-C7-S8 69°; C5-C7-S8-N9 -170°,0.00
2,C1-C2-O3-C4 -178°; C2-O3-C4-C5 150°; O3-C4-C5-C6 62°; C4-C5-C7-S8 69°; C5-C7-S8-N9 71°,1.60
3,C1-C2-O3-C4 -180°; C2-O3-C4-C5 177°; O3-C4-C5-C6 52°; C4-C5-C7-S8 54°; C5-C7-S8-N9 164°,2.06
4,C1-C2-O3-C4 -179°; C2-O3-C4-C5 156°; O3-C4-C5-C6 172°; C4-C5-C7-S8 60°; C5-C7-S8-N9 161°,3.91
5,C1-C2-O3-C4 78°; C2-O3-C4-C5 -178°; O3-C4-C5-C6 -61°; C4-C5-C7-S8 67°; C5-C7-S8-N9 178°,4.38

## Cc1ccc([C@@H]2CC[C@@H]([SiH3])C2)cc1

conformer,shape,energy above the lowest (kcal/mol)
1,C4-C5-C6-C7 -117°,0.00
2,C4-C5-C6-C7 62°,0.00
3,C4-C5-C6-C7 68°,0.12
4,C4-C5-C6-C7 164°,0.81
5,C4-C5-C6-C7 127°,0.97

## COc1ccc([C@@H]2CC[C@@H]2CCO)cc1

conformer,shape,energy above the lowest (kcal/mol)
1,C1-O2-C3-C4 -1°; C5-C6-C7-C8 -9°; C9-C10-C11-C12 78°; C10-C11-C12-O13 63°; C11-C12-O13-H31 63°,0.00
2,C1-O2-C3-C4 0°; C5-C6-C7-C8 27°; C9-C10-C11-C12 179°; C10-C11-C12-O13 178°; C11-C12-O13-H31 -64°,0.01
3,C1-O2-C3-C4 179°; C5-C6-C7-C8 166°; C9-C10-C11-C12 76°; C10-C11-C12-O13 64°; C11-C12-O13-H31 -180°,0.03
4,C1-O2-C3-C4 0°; C5-C6-C7-C8 25°; C9-C10-C11-C12 177°; C10-C11-C12-O13 -179°; C11-C12-O13-H31 -70°,0.05
5,C1-O2-C3-C4 -179°; C5-C6-C7-C8 -10°; C9-C10-C11-C12 78°; C10-C11-C12-O13 64°; C11-C12-O13-H31 64°,0.23

## COc1ccc([C@@H]2CC[C@H]2CCO)cc1

conformer,shape,energy above the lowest (kcal/mol)
1,C1-O2-C3-C4 -1°; C5-C6-C7-C8 54°; C9-C10-C11-C12 163°; C10-C11-C12-O13 56°; C11-C12-O13-H31 -80°,0.00
2,C1-O2-C3-C4 -180°; C5-C6-C7-C8 98°; C9-C10-C11-C12 174°; C10-C11-C12-O13 65°; C11-C12-O13-H31 -177°,1.45
3,C1-O2-C3-C4 -1°; C5-C6-C7-C8 54°; C9-C10-C11-C12 174°; C10-C11-C12-O13 180°; C11-C12-O13-H31 178°,1.59
4,C1-O2-C3-C4 180°; C5-C6-C7-C8 50°; C9-C10-C11-C12 -69°; C10-C11-C12-O13 -180°; C11-C12-O13-H31 -59°,2.03
5,C1-O2-C3-C4 178°; C5-C6-C7-C8 118°; C9-C10-C11-C12 -70°; C10-C11-C12-O13 -64°; C11-C12-O13-H31 177°,2.27

## CC(C)(C)C(=O)C(=O)C(=O)O

conformer,shape,energy above the lowest (kcal/mol)
1,C1-C2-C5-O6 -16°; C2-C5-C7-O8 79°; C5-C7-C9-O10 12°; C7-C9-O11-H21 0°; hydrogen bond O11-H···O8 2.08 Å,0.00
2,C1-C2-C5-O6 -17°; C2-C5-C7-O8 42°; C5-C7-C9-O10 50°; C7-C9-O11-H21 -177°,1.20
3,C1-C2-C5-O6 17°; C2-C5-C7-O8 -50°; C5-C7-C9-O10 -43°; C7-C9-O11-H21 177°,1.21
4,C1-C2-C5-O6 -103°; C2-C5-C7-O8 -60°; C5-C7-C9-O10 -34°; C7-C9-O11-H21 177°,1.25
5,C1-C2-C5-O6 106°; C2-C5-C7-O8 26°; C5-C7-C9-O10 160°; C7-C9-O11-H21 3°; hydrogen bond O11-H···O6 1.76 Å,2.20